Bond lengths and angles, calculated (gas phase, atoms numbered as in the SMILES, hydrogens last):

**CC(C)(C)[C@@H]1CC[C@H]2CCNCNC[C@H]2CC1**

bond: length (Å)
C1-C2: 1.529
C2-C3: 1.532
C2-C4: 1.531
C2-C5: 1.555
C5-C6: 1.535
C6-C7: 1.532
C7-C8: 1.537
C8-C9: 1.538
C9-C10: 1.541
C10-N11: 1.454
N11-C12: 1.450
C12-N13: 1.455
N13-C14: 1.456
C14-C15: 1.526
C15-C16: 1.533
C16-C17: 1.530
C17-C5: 1.531
C15-C8: 1.542

angle: value (degrees)
C1-C2-C3: 108.8
C1-C2-C4: 108.7
C1-C2-C5: 111.9
C3-C2-C4: 107.1
C3-C2-C5: 109.7
C4-C2-C5: 110.5
C2-C5-C6: 112.6
C2-C5-C17: 112.6
C6-C5-C17: 112.5
C5-C6-C7: 113.4
C6-C7-C8: 116.7
C7-C8-C9: 108.1
C7-C8-C15: 111.5
C9-C8-C15: 115.4

**F[C@@H]1CC[C@@H](Cl)C[C@@H]1C1CC1**

bond: length (Å)
F1-C2: 1.404
C2-C3: 1.514
C3-C4: 1.524
C4-C5: 1.519
C5-Cl6: 1.809
C5-C7: 1.519
C7-C8: 1.527
C8-C9: 1.505
C9-C10: 1.501
C10-C11: 1.506
C8-C2: 1.520
C11-C9: 1.500

angle: value (degrees)
F1-C2-C3: 108.0
F1-C2-C8: 108.3
C3-C2-C8: 112.8
C2-C3-C4: 111.3
C3-C4-C5: 112.0
C4-C5-Cl6: 109.7
C4-C5-C7: 111.7
Cl6-C5-C7: 109.7
C5-C7-C8: 112.7
C7-C8-C9: 111.4
C7-C8-C2: 110.6
C9-C8-C2: 111.6
C8-C9-C10: 119.2
C8-C9-C11: 118.9

**F[C@@H]1CC[C@H](Cl)C[C@H]1C1CC1**

bond: length (Å)
F1-C2: 1.393
C2-C3: 1.513
C3-C4: 1.524
C4-C5: 1.520
C5-Cl6: 1.804
C5-C7: 1.519
C7-C8: 1.530
C8-C9: 1.506
C9-C10: 1.504
C10-C11: 1.504
C8-C2: 1.519
C11-C9: 1.498

angle: value (degrees)
F1-C2-C3: 108.5
F1-C2-C8: 109.5
C3-C2-C8: 112.3
C2-C3-C4: 110.6
C3-C4-C5: 111.8
C4-C5-Cl6: 109.9
C4-C5-C7: 111.5
Cl6-C5-C7: 109.8
C5-C7-C8: 113.5
C7-C8-C9: 110.4
C7-C8-C2: 109.2
C9-C8-C2: 112.4
C8-C9-C10: 118.8
C8-C9-C11: 120.1

**C#C[C@@H](C=C)OC(=O)CBr**

bond: length (Å)
C1#C2: 1.204
C2-C3: 1.460
C3-C4: 1.499
C4=C5: 1.330
C3-O6: 1.452
O6-C7: 1.343
C7=O8: 1.202
C7-C9: 1.504
C9-Br10: 1.939

angle: value (degrees)
C1-C2-C3: 177.8
C2-C3-C4: 112.4
C2-C3-O6: 106.8
C4-C3-O6: 109.1
C3-C4-C5: 122.2
C3-O6-C7: 114.8
O6-C7-O8: 125.1
O6-C7-C9: 110.5
O8-C7-C9: 124.3
C7-C9-Br10: 108.3

**OB(O)[C@@H]1CC[C@@H](COc2cnon2)C1**

bond: length (Å)
O1-B2: 1.362
B2-O3: 1.369
B2-C4: 1.575
C4-C5: 1.538
C5-C6: 1.531
C6-C7: 1.546
C7-C8: 1.509
C8-O9: 1.440
O9-C10: 1.327
C10:C11: 1.424
C11:N12: 1.298
N12:O13: 1.367
O13:N14: 1.380
C7-C15: 1.543
C15-C4: 1.537
N14:C10: 1.303

angle: value (degrees)
O1-B2-O3: 117.4
O1-B2-C4: 118.2
O3-B2-C4: 124.4
B2-C4-C5: 113.3
B2-C4-C15: 114.2
C5-C4-C15: 101.2
C4-C5-C6: 103.7
C5-C6-C7: 105.4
C6-C7-C8: 109.7
C6-C7-C15: 105.5
C8-C7-C15: 112.3
C7-C8-O9: 108.1
C8-O9-C10: 114.8
O9-C10-C11: 125.0

**OB(O)[C@@H]1CC[C@H](COc2cnon2)C1**

bond: length (Å)
O1-B2: 1.373
B2-O3: 1.362
B2-C4: 1.582
C4-C5: 1.533
C5-C6: 1.528
C6-C7: 1.545
C7-C8: 1.511
C8-O9: 1.440
O9-C10: 1.326
C10:C11: 1.423
C11:N12: 1.298
N12:O13: 1.368
O13:N14: 1.380
C7-C15: 1.549
C15-C4: 1.542
N14:C10: 1.302

angle: value (degrees)
O1-B2-O3: 117.0
O1-B2-C4: 123.4
O3-B2-C4: 119.5
B2-C4-C5: 113.4
B2-C4-C15: 114.8
C5-C4-C15: 101.8
C4-C5-C6: 103.0
C5-C6-C7: 105.4
C6-C7-C8: 112.4
C6-C7-C15: 105.5
C8-C7-C15: 112.3
C7-C8-O9: 106.4
C8-O9-C10: 116.0
O9-C10-C11: 124.8